**Deprotonation enthalpies of CS(=O)(=O)C1([N+](=O)[O-])CNCS1 (computed, isolated molecules, 298.15 K, ±0.02 eV)**

ion formed: atom | deprotonation enthalpy (eV)
[CH2-]S(=O)(=O)C1([N+](=O)[O-])CNCS1: C | 15.085